Geometry of C/C(=C/C=O)c1cccs1, C8H8OS (computed, isolated molecules, Å, at the energy minimum)

Rotational constants (GHz): 1.934, 0.793, 0.607

18
C8H8OS
H 1.314 -1.466 1.940
H -1.732 1.527 -0.357
C -1.839 1.565 0.738
C 1.209 0.602 -2.309
C -0.269 -0.366 1.004
H 0.661 1.860 -0.574
C -1.162 0.514 1.503
H -0.011 -2.460 1.363
C 0.696 0.876 -1.016
C 0.230 -1.508 1.840
H -0.224 -1.495 2.827
H 1.508 -1.218 -3.510
S 0.559 -1.657 -1.313
C 1.188 -0.732 -2.605
O -2.526 2.418 1.262
H 1.581 1.356 -2.985
C 0.285 -0.252 -0.348
H -1.468 0.436 2.539